Acidities (calculated, gas phase, 298.15 K, from a machine-learned potential, ±0.5 kcal/mol):

CC(C)(C)c1ccc(-c2ccc(Cl)cc2)[nH]1

ion formed	atom	deprotonation enthalpy (kcal/mol)
CC(C)(C)c1ccc(-c2ccc(Cl)cc2)[n-]1	N	342.5

OC1C(Cl)CC1C(F)F

ion formed	atom	deprotonation enthalpy (kcal/mol)
[O-]C1C(Cl)CC1C(F)F	O	354.8

CSc1csc(O)n1

ion formed	atom	deprotonation enthalpy (kcal/mol)
CSc1csc([O-])n1	O	327.6

NC(CB(O)O)[N+](=O)[O-]

ion formed	atom	deprotonation enthalpy (kcal/mol)
N[C-](CB(O)O)[N+](=O)[O-]	C	342.3
NC(CB([O-])O)[N+](=O)[O-]	O	351.6